## Calculated enthalpies of homolysis (gas phase, 298.15 K, some bonds left out, ±0.02 eV)

### N#CCOC=CCCl

| bond | radicals formed | enthalpy of homolysis (eV) |
| --- | --- | --- |
| C-C | [C]#N + [CH2]OC=CCCl | 4.936 |
| C-H | N#CCO[C]=CCCl + hydrogen atom, [H] | 4.842 |
| C-H | N#CCOC=[C]CCl + hydrogen atom, [H] | 4.790 |
| C-O | N#CC[O] + [CH]=CCCl | 4.423 |
| C-C | [CH]=COCC#N + [CH2]Cl | 4.338 |
| C-H | N#C[CH]OC=CCCl + hydrogen atom, [H] | 3.869 |
| C-H | N#CCOC=C[CH]Cl + hydrogen atom, [H] | 3.683 |
| C-Cl | [CH2]C=COCC#N + chlorine atom, [Cl] | 3.008 |
| C-O | [CH2]C#N + [O]C=CCCl | 2.248 |

### FC=CCCl

| bond | radicals formed | enthalpy of homolysis (eV) |
| --- | --- | --- |
| C-F | fluorine atom, [F] + [CH]=CCCl | 5.375 |
| C-H | F[C]=CCCl + hydrogen atom, [H] | 4.911 |
| C-H | FC=[C]CCl + hydrogen atom, [H] | 4.876 |
| C-C | [CH]=CF + [CH2]Cl | 4.428 |
| C-H | FC=C[CH]Cl + hydrogen atom, [H] | 3.680 |
| C-Cl | [CH2]C=CF + chlorine atom, [Cl] | 2.981 |

### CSCC(=O)CCc1ccccc1

| bond | radicals formed | enthalpy of homolysis (eV) |
| --- | --- | --- |
| C-H | CSCC(=O)CCc1[c]cccc1 + hydrogen atom, [H] | 4.912 |
| C-H | CSCC(=O)CCc1cc[c]cc1 + hydrogen atom, [H] | 4.893 |
| C-H | CSCC(=O)CCc1c[c]ccc1 + hydrogen atom, [H] | 4.881 |
| C-C | [CH2]CC(=O)CSC + phenyl radical, [c]1ccccc1 | 4.532 |
| C-H | [CH2]SCC(=O)CCc1ccccc1 + hydrogen atom, [H] | 4.134 |
| C-H | CSCC(=O)[CH]Cc1ccccc1 + hydrogen atom, [H] | 4.015 |
| C-H | CSCC(=O)C[CH]c1ccccc1 + hydrogen atom, [H] | 3.899 |
| C-C | CSC[C]=O + [CH2]Cc1ccccc1 | 3.783 |
| C-H | CS[CH]C(=O)CCc1ccccc1 + hydrogen atom, [H] | 3.738 |
| C-C | [CH2]SC + O=[C]CCc1ccccc1 | 3.395 |
| C-S | methyl radical, [CH3] + O=C(C[S])CCc1ccccc1 | 3.315 |
| C-C | [CH2]C(=O)CSC + benzyl radical, [CH2]c1ccccc1 | 3.197 |
| C-S | C[S] + [CH2]C(=O)CCc1ccccc1 | 3.013 |

### C1CC1C1CCC(C2CC2)CC1

| bond | radicals formed | enthalpy of homolysis (eV) |
| --- | --- | --- |
| C-H | [CH]1CC1C1CCC(C2CC2)CC1 + hydrogen atom, [H] | 4.715 |
| C-H | C1C[C]1C1CCC(C2CC2)CC1 + hydrogen atom, [H] | 4.616 |
| C-C | [CH]1CC1 + [CH]1CCC(C2CC2)CC1 | 4.268 |

### C=CC(N)C(=O)OCSC

| bond | radicals formed | enthalpy of homolysis (eV) |
| --- | --- | --- |
| C-H | [CH]=CC(N)C(=O)OCSC + hydrogen atom, [H] | 4.834 |
| C-H | C=[C]C(N)C(=O)OCSC + hydrogen atom, [H] | 4.758 |
| N-H | C=CC([NH])C(=O)OCSC + hydrogen atom, [H] | 4.412 |
| C-O | C=CC(N)[C]=O + CSC[O] | 4.160 |
| C-H | [CH2]SCOC(=O)C(N)C=C + hydrogen atom, [H] | 4.120 |
| C-H | C=CC(N)C(=O)O[CH]SC + hydrogen atom, [H] | 4.081 |
| C-C | vinyl radical, [CH]=C + CSCOC(=O)[CH]N | 3.498 |
| C-S | C=CC(N)C(=O)OC[S] + methyl radical, [CH3] | 3.185 |
| C-S | [CH2]OC(=O)C(N)C=C + C[S] | 3.134 |
| C-H | C=C[C](N)C(=O)OCSC + hydrogen atom, [H] | 3.058 |
| C-C | C=C[CH]N + CSCO[C]=O | 3.043 |
| C-N | C=C[CH]C(=O)OCSC + amino radical, [NH2] | 2.907 |

### CC(C)c1cccc(C=CCC2CC2)c1

| bond | radicals formed | enthalpy of homolysis (eV) |
| --- | --- | --- |
| C-C | CC(C)c1c[c]ccc1 + [CH]=CCC1CC1 | 5.052 |
| C-H | CC(C)c1[c]ccc(C=CCC2CC2)c1 + hydrogen atom, [H] | 4.870 |
| C-H | CC(C)c1c[c]cc(C=CCC2CC2)c1 + hydrogen atom, [H] | 4.868 |
| C-H | CC(C)c1cc[c]c(C=CCC2CC2)c1 + hydrogen atom, [H] | 4.865 |
| C-H | CC(C)c1[c]c(C=CCC2CC2)ccc1 + hydrogen atom, [H] | 4.862 |
| C-H | CC(C)c1cccc(C=CCC2[CH]C2)c1 + hydrogen atom, [H] | 4.718 |
| C-H | CC(C)c1cccc(C=[C]CC2CC2)c1 + hydrogen atom, [H] | 4.677 |
| C-H | CC(C)c1cccc(C=CC[C]2CC2)c1 + hydrogen atom, [H] | 4.624 |
| C-H | CC(C)c1cccc([C]=CCC2CC2)c1 + hydrogen atom, [H] | 4.507 |
| C-H | [CH2]C(C)c1cccc(C=CCC2CC2)c1 + hydrogen atom, [H] | 4.401 |
| C-C | isopropyl radical, C[CH]C + [c]1cccc(C=CCC2CC2)c1 | 4.360 |
| C-C | [CH]=Cc1cccc(C(C)C)c1 + [CH2]C1CC1 | 4.256 |
| C-H | C[C](C)c1cccc(C=CCC2CC2)c1 + hydrogen atom, [H] | 3.766 |
| C-C | [CH2]C=Cc1cccc(C(C)C)c1 + [CH]1CC1 | 3.443 |
| C-H | CC(C)c1cccc(C=C[CH]C2CC2)c1 + hydrogen atom, [H] | 3.437 |
| C-C | methyl radical, [CH3] + C[CH]c1cccc(C=CCC2CC2)c1 | 3.318 |

### CC(=O)NCC(=N)OCc1ccc(Cl)cc1

| bond | radicals formed | enthalpy of homolysis (eV) |
| --- | --- | --- |
| C-H | CC(=O)NCC(=N)OCc1c[c]c(Cl)cc1 + hydrogen atom, [H] | 4.961 |
| C-H | CC(=O)NCC(=N)OCc1[c]cc(Cl)cc1 + hydrogen atom, [H] | 4.896 |
| N-H | CC(=O)[N]CC(=N)OCc1ccc(Cl)cc1 + hydrogen atom, [H] | 4.740 |
| C-C | [CH2]OC(=N)CNC(C)=O + Clc1cc[c]cc1 | 4.454 |
| N-H | CC(=O)NCC(=[N])OCc1ccc(Cl)cc1 + hydrogen atom, [H] | 4.325 |
| C-H | [CH2]C(=O)NCC(=N)OCc1ccc(Cl)cc1 + hydrogen atom, [H] | 4.282 |
| C-O | CC(=O)NC[C]=N + [O]Cc1ccc(Cl)cc1 | 4.264 |
| C-Cl | CC(=O)NCC(=N)OCc1cc[c]cc1 + chlorine atom, [Cl] | 4.212 |
| C-N | acetyl radical, C[C]=O + [NH]CC(=N)OCc1ccc(Cl)cc1 | 4.125 |
| C-N | CC([NH])=O + [CH2]C(=N)OCc1ccc(Cl)cc1 | 3.882 |
| C-C | methyl radical, [CH3] + N=C(CN[C]=O)OCc1ccc(Cl)cc1 | 3.877 |
| C-C | [CH2]NC(C)=O + N=[C]OCc1ccc(Cl)cc1 | 3.807 |
| C-H | CC(=O)NCC(=N)O[CH]c1ccc(Cl)cc1 + hydrogen atom, [H] | 3.726 |
| C-H | CC(=O)N[CH]C(=N)OCc1ccc(Cl)cc1 + hydrogen atom, [H] | 3.712 |
| C-O | CC(=O)NCC(=N)[O] + [CH2]c1ccc(Cl)cc1 | 2.920 |

### Cc1ccc(C2CC=CC(=O)C2)cc1

| bond | radicals formed | enthalpy of homolysis (eV) |
| --- | --- | --- |
| C-H | Cc1ccc(C2CC=[C]C(=O)C2)cc1 + hydrogen atom, [H] | 4.899 |
| C-H | Cc1[c]cc(C2CC=CC(=O)C2)cc1 + hydrogen atom, [H] | 4.878 |
| C-H | Cc1c[c]c(C2CC=CC(=O)C2)cc1 + hydrogen atom, [H] | 4.844 |
| C-H | Cc1ccc(C2C[C]=CC(=O)C2)cc1 + hydrogen atom, [H] | 4.692 |
| C-C | methyl radical, [CH3] + O=C1C=CCC(c2cc[c]cc2)C1 | 4.491 |
| C-C | Cc1cc[c]cc1 + O=C1C=CC[CH]C1 | 4.403 |
| C-H | Cc1ccc(C2[CH]C(=O)C=CC2)cc1 + hydrogen atom, [H] | 4.023 |
| C-H | [CH2]c1ccc(C2CC=CC(=O)C2)cc1 + hydrogen atom, [H] | 3.881 |
| C-H | Cc1ccc([C]2CC=CC(=O)C2)cc1 + hydrogen atom, [H] | 3.805 |
| C-H | Cc1ccc(C2[CH]C=CC(=O)C2)cc1 + hydrogen atom, [H] | 3.598 |